Tautomeric equilibria (computed, gas phase, 298.15 K, machine-learned potential, ±0.5 kcal/mol)

tautomer A: tautomer B; ΔH (A to B) (kcal/mol); ΔG (A to B) (kcal/mol)
CSc1nc2ccc(S)cc2[nH]1: CSc1nc2c([nH]1)C=CC(=S)C2; 20.8; 21.3
CSc1nc2ccc(S)cc2[nH]1: CSc1nc2c([nH]1)=CCC(=S)C=2; 26.5; 26.6
CSc1nc2ccc(S)cc2[nH]1: CSC1=NC2=CCC(S)=CC2=N1; 25.1; 25.7
CCN1CC(OC(C)=O)CC1=O: C=C(O)OC1CC(=O)N(CC)C1; 26.2; 26.9
CCN1CC(OC(C)=O)CC1=O: C=C(O)OC1C=C(O)N(CC)C1; 51.8; 52.7
CCN1CC(OC(C)=O)CC1=O: CCN1CC(OC(C)=O)C=C1O; 25.8; 26.0
C=CCCOC(=O)COC: C=CCCOC(O)=COC; 25.3; 25.2